Distorted molecules, calculated positions (Å) and forces (meV/Å, ±9). Atoms in the order of the SMILES, hydrogens last

## O=CN1C[C@H]1CCO

Energy above the relaxed shape: 361 meV

17
positions, forces
O -0.688 3.047 1.273 773 -88 -608
C 0.092 2.366 0.637 -2252 -705 1161
N -0.247 1.089 0.151 -103 72 -173
C -1.216 0.250 0.873 1535 2001 2912
C 0.268 -0.086 0.841 -1138 -1443 -1091
C 0.730 -1.267 -0.051 1588 1418 1638
C 0.061 -1.406 -1.380 -367 -1119 -585
O 0.359 -0.363 -2.301 -499 219 1027
H 1.095 2.628 0.414 1108 499 -327
H -1.553 0.697 1.877 284 -696 -1799
H -1.935 -0.262 0.304 -581 -533 -635
H 0.842 0.069 1.750 -155 82 -50
H 1.824 -1.072 -0.153 -590 -432 -402
H 0.651 -2.190 0.539 -185 136 -157
H 0.467 -2.345 -1.821 -558 636 102
H -1.046 -1.544 -1.204 931 165 -482
H 0.109 0.434 -1.795 210 -213 -532

## CC(C)(C)CC(=S)OCCCl

Energy above the relaxed shape: 718 meV

26
positions, forces
C 1.354 -1.289 -2.280 -19 -19 -13
C 0.424 -0.416 -1.439 -10 10 26
C -0.675 0.149 -2.333 17 -17 -53
C 1.229 0.727 -0.826 26 -13 12
C -0.171 -1.337 -0.347 13 0 26
C -1.102 -0.664 0.618 31 17 -2
S -2.729 -0.641 0.485 -14 -1 -16
O -0.412 -0.081 1.602 12 29 -6
C -1.138 0.643 2.594 -489 -572 329
C -0.133 1.263 3.524 -3099 -4277 2842
Cl 0.688 2.393 2.812 4230 5749 -3625
H 2.157 -1.707 -1.671 4 2 3
H 0.807 -2.115 -2.737 13 9 8
H 1.806 -0.700 -3.078 5 6 -7
H -1.265 -0.652 -2.783 6 15 12
H -0.229 0.737 -3.136 -9 -7 10
H -1.355 0.793 -1.778 -10 9 18
H 1.723 1.292 -1.617 0 5 -5
H 0.598 1.415 -0.265 -15 -1 5
H 1.995 0.351 -0.146 -15 4 -16
H -0.719 -2.142 -0.832 -3 -14 -8
H 0.654 -1.765 0.227 -7 3 -7
H -1.784 -0.048 3.139 -41 -30 -99
H -1.766 1.394 2.116 51 35 14
H -0.645 1.720 4.366 -320 -485 263
H 0.578 0.525 3.884 -355 -454 288

## COC[C@](O)(OC)C(C)=O

Energy above the relaxed shape: 382 meV

22
positions, forces
C 1.364 1.271 -2.574 1852 278 804
O 1.127 0.970 -1.212 -387 38 -669
C 0.404 -0.220 -1.144 -147 -782 2100
C 0.264 -0.591 0.382 -2249 2051 -2193
O 1.408 -1.006 0.868 2728 -971 1326
O -0.758 -1.569 0.398 424 -2 927
C -0.894 -2.142 1.722 -2622 742 -1328
C -0.192 0.678 1.178 -1083 -511 -157
C -1.473 1.353 0.694 1261 1286 201
O 0.403 0.994 2.186 24 40 -398
H 0.494 1.433 -3.150 -1276 -159 -521
H 2.011 0.508 -3.015 -250 -104 -144
H 1.922 2.193 -2.584 199 318 7
H -0.580 -0.164 -1.602 -151 173 -111
H 0.949 -1.064 -1.546 238 -186 -475
H 1.653 -0.466 1.646 -308 -182 -357
H -0.016 -2.615 2.022 1376 -742 519
H -1.730 -2.862 1.587 672 408 396
H -1.202 -1.352 2.430 182 -421 -98
H -2.252 0.658 0.481 -391 -653 -159
H -1.795 2.064 1.465 66 -199 -270
H -1.236 1.922 -0.235 -157 -421 603